Calculated geometry (isolated molecules, Å, at the energy minimum)

28
C12H13NO2
H 4.5401 -2.2470 2.4171
H -3.1394 -1.8916 -2.7351
C 4.2474 -1.3180 1.9418
H 0.3668 2.7925 -2.1889
H 1.3760 1.8208 -0.1615
C -0.7060 2.5591 -0.2597
C -0.2603 2.1279 -1.6157
N -3.8609 -1.3991 -0.8753
H 4.3242 -0.4878 2.6388
C -1.2856 -0.4169 -0.3208
C -2.2987 -0.3663 0.6329
H 0.6200 -1.7460 0.7985
C 2.3351 -0.4329 0.9376
H -4.3552 -0.8358 1.0377
H -0.3879 3.5220 0.1082
C -2.8816 -1.4497 -1.7814
C 0.0777 0.1042 -0.0265
O 2.8884 -1.5053 1.5379
C -1.5942 -0.9764 -1.5579
H 4.8740 -1.1139 1.0772
C -3.5550 -0.8653 0.3093
H -0.8421 -1.0516 -2.3311
O 2.9416 0.5976 0.7591
C 0.3734 1.5029 -0.3899
H -2.1110 0.0511 1.6125
H -1.6850 2.2406 0.0650
H -0.9446 1.5263 -2.1937
C 0.9429 -0.7414 0.5641

Structure: COC(=O)/C=C(/c1ccncc1)C1CC1

21
C6H11BO3
H -3.7336 0.1961 -0.9561
O -2.8871 0.5496 -0.6767
C -0.2387 1.1702 0.2409
H 0.2892 -2.1619 -1.5710
H 0.3704 3.4458 1.3860
H 0.8679 -3.2870 -0.2561
O 0.9620 1.5776 0.7037
H 1.9811 -0.4655 -0.8931
H 1.0499 3.4137 -0.2600
C 1.1216 2.9884 0.7414
H 2.1099 3.1780 1.1459
C 0.7281 -2.2692 -0.5890
H -1.7404 -2.3704 -0.3291
B -2.0062 -0.4555 -0.3857
C 1.7539 -1.2475 -0.1854
H -0.9419 1.9587 -0.0090
C 0.3933 -1.2103 0.4417
H 0.3461 -1.5673 1.4639
H 2.5847 -1.5748 0.4202
O -2.4406 -1.7455 -0.5292
C -0.5697 -0.1234 0.0966

Structure: CO/C=C(/B(O)O)C1CC1

18
C7H9NO
H -0.7084 -0.3017 -2.1519
H 0.9819 0.9769 2.4257
C -0.7990 -2.2181 -0.4232
H 1.3414 -1.9811 1.5446
H 0.4899 1.7795 -2.8168
H -1.2674 2.0266 -2.6373
C -0.3006 2.1039 -2.1405
C 1.0213 0.2129 1.6652
H 1.7163 0.4014 0.8618
H -1.1421 -0.1817 1.8625
H -0.1257 3.1310 -1.8420
C -0.5160 -0.8512 -0.1123
C -0.5178 0.0224 -1.1345
C 0.7962 -1.2140 2.0741
N -1.0201 -3.3342 -0.6479
H 0.6022 -1.4257 3.1138
C -0.2636 -0.4765 1.3042
O -0.2885 1.3298 -0.9454

Structure: CO/C=C(/C#N)C1CC1

20
C7H10F2O
F -0.1336 2.3126 -2.1750
H -1.0203 -1.7072 -0.7838
H -2.9774 -0.1982 1.0872
C 2.2500 -1.6459 0.9556
H 2.7656 -1.0269 1.6909
H -2.0674 1.1907 -0.7201
H -2.6896 -1.1273 -1.2437
H 2.0794 0.5888 0.0256
C 1.0816 0.1669 0.0853
C 0.3010 2.2081 -0.8845
H 2.0424 -2.6200 1.3848
H 2.8772 -1.7633 0.0712
C -1.8112 -0.9904 -0.6323
O 0.9954 -1.0777 0.6106
H 1.3580 2.4688 -0.8654
C 0.0164 0.8565 -0.3388
C -1.4014 0.4318 -0.3367
F -0.3803 3.1676 -0.1915
H -1.3045 -0.7955 1.5102
C -1.9812 -0.4394 0.7506

Structure: CO/C=C(/C(F)F)C1CC1

22
C7H12O2S
H 1.8647 0.5290 -1.7016
H -2.4346 0.2980 -0.5120
O 1.5560 -1.4898 0.3578
C 0.9640 0.6255 -2.3052
O -1.4064 -0.4815 -2.6320
H 1.2025 0.5589 -3.3641
C -1.7824 1.1835 1.4031
H -1.0722 0.9981 2.1937
H -0.3103 2.3828 0.2709
C -1.3347 2.0410 0.2535
H 2.9847 -2.7616 1.0048
C -0.4003 -0.3225 -0.2054
H -2.8063 1.2702 1.7311
C -1.5539 0.5582 0.0574
H 0.4351 1.5516 -2.0918
H 0.2823 -0.6636 1.7778
H 1.3373 -3.2009 1.5090
C 0.4307 -0.8184 0.7138
H -2.0444 2.7201 -0.1930
H 2.1831 -1.8470 2.3013
S -0.1295 -0.7549 -1.9277
C 2.0346 -2.3767 1.3586

Structure: CO/C=C(/C1CC1)[S@](C)=O

22
C7H12O2S
C -0.0561 -0.2948 -0.2069
H 1.3579 0.1820 -1.6856
H -0.3894 -0.4745 1.9371
C 0.8917 0.4750 -0.7501
H -0.5716 -2.8156 0.9743
C 2.2598 2.3379 -0.9501
H -2.7842 -0.0446 0.0325
H 2.5165 3.2257 -0.3823
S -0.5024 -1.7337 -1.1555
H -2.8645 -0.3405 1.8287
C 0.0047 -2.9571 0.0614
O 1.3080 1.6218 -0.1727
H 1.0708 -2.8357 0.2418
C -1.4864 1.2980 1.2287
H -1.3974 2.0062 0.4199
H -0.2060 -3.9338 -0.3671
H -1.4772 1.7261 2.2190
O 0.4531 -1.8474 -2.2859
C -0.8033 -0.0275 1.0415
H 1.8337 2.6276 -1.9109
C -2.3120 0.0681 0.9965
H 3.1543 1.7367 -1.1143

Structure: CO/C=C(\C1CC1)[S@](C)=O